**Effects of one substituent, computed (isolated molecules, 298.15 K, ±0.5 kcal/mol)**

Addition of methanol to the carbonyl group with CO

substituent: molecule, product, reaction enthalpy (kcal/mol)
nitro: C=CC(C=O)[N+](=O)[O-], C=CC(C(O)OC)[N+](=O)[O-], -16.9
mercapto: C=CC(S)C=O, C=CC(S)C(O)OC, -15.3
cyano: C=CC(C#N)C=O, C=CC(C#N)C(O)OC, -14.7
difluoromethyl: C=CC(C=O)C(F)F, C=CC(C(F)F)C(O)OC, -14.4
fluoromethyl: C=CC(C=O)CF, C=CC(CF)C(O)OC, -14.4
chloromethyl: C=CC(C=O)CCl, C=CC(CCl)C(O)OC, -14.1
vinyl: C=CC(C=C)C=O, C=CC(C=C)C(O)OC, -13.9
phenoxy: C=CC(C=O)Oc1ccccc1, C=CC(Oc1ccccc1)C(O)OC, -13.8
cyclopropyl: C=CC(C=O)C1CC1, C=CC(C1CC1)C(O)OC, -13.7
tert-butyl: C=CC(C=O)C(C)(C)C, C=CC(C(O)OC)C(C)(C)C, -12.7
trimethylsilyl: C=CC(C=O)[Si](C)(C)C, C=CC(C(O)OC)[Si](C)(C)C, -10.8
isopropyl: C=CC(C=O)C(C)C, C=CC(C(C)C)C(O)OC, -10.8

Bond dissociation enthalpy

substituent: molecule, product, bond dissociation enthalpy (kcal/mol)
tert-butyl: CC(C)(C)c1ccnc(F)n1, CC(C)(C)c1c[c]nc(F)n1 + [H], 107.0
ethyl: CCc1ccnc(F)n1, CCc1c[c]nc(F)n1 + [H], 108.0
H: Fc1ncccn1, Fc1n[c]ccn1 + [H], 108.0
dimethylamino: CN(C)c1ccnc(F)n1, CN(C)c1c[c]nc(F)n1 + [H], 108.3
phenyl: Fc1nccc(-c2ccccc2)n1, Fc1n[c]cc(-c2ccccc2)n1 + [H], 108.3
acetyl: CC(=O)c1ccnc(F)n1, CC(=O)c1c[c]nc(F)n1 + [H], 108.5
amino: Nc1ccnc(F)n1, Nc1c[c]nc(F)n1 + [H], 108.6
bromo: Fc1nccc(Br)n1, Fc1n[c]cc(Br)n1 + [H], 108.6
methylsulfonyl: CS(=O)(=O)c1ccnc(F)n1, CS(=O)(=O)c1c[c]nc(F)n1 + [H], 108.7
trifluoromethyl: Fc1nccc(C(F)(F)F)n1, Fc1n[c]cc(C(F)(F)F)n1 + [H], 108.8
acetoxy: CC(=O)Oc1ccnc(F)n1, CC(=O)Oc1c[c]nc(F)n1 + [H], 109.2
hydroxy: Oc1ccnc(F)n1, Oc1c[c]nc(F)n1 + [H], 109.2

substituent: molecule, product, bond dissociation enthalpy (kcal/mol)
2-thienyl: COC(=O)C(c1ccccc1)c1cccs1, COC(=O)[C](c1ccccc1)c1cccs1 + [H], 76.5
4-fluorophenyl: COC(=O)C(c1ccccc1)c1ccc(F)cc1, COC(=O)[C](c1ccccc1)c1ccc(F)cc1 + [H], 81.8
acetamido: COC(=O)C(NC(C)=O)c1ccccc1, COC(=O)[C](NC(C)=O)c1ccccc1 + [H], 83.8
H: COC(=O)Cc1ccccc1, COC(=O)[CH]c1ccccc1 + [H], 84.2
acetoxy: COC(=O)C(OC(C)=O)c1ccccc1, COC(=O)[C](OC(C)=O)c1ccccc1 + [H], 85.7
carboxy: COC(=O)C(C(=O)O)c1ccccc1, COC(=O)[C](C(=O)O)c1ccccc1 + [H], 86.4